**Heats of reaction, calculated (gas phase, 298.15 K, from a machine-learned potential, ±2 kJ/mol)**

reaction	reaction enthalpy (kJ/mol)	ΔG (kJ/mol)
O=C(Cl)CCCO + C = CCCCO + O=CCl	52	43
O=C(Cl)CCCO = O=CCCC(=O)Cl + [H][H]	72	37
O=C(Cl)CO = O=CC(=O)Cl + [H][H]	109	74
O=C(Cl)CO + ClCl = O=C(Cl)C(O)Cl + Cl	-119	-115
O=C(Cl)C[N+](=O)[O-] + C = CC(=O)Cl + C[N+](=O)[O-]	-20	-31
O=C(Cl)C[N+](=O)[O-] + 3 [H][H] = NCC(=O)Cl + 2 O	-470	-456